**Vibrations, calculated (gas phase, harmonic)**

CO[C@H]1C[C@@H]1/C=C\C#N, C7H9NO

Vibrational wavenumbers, cm⁻¹: 40, 113, 132, 138, 179, 224, 287, 338, 410, 454, 496, 581, 718, 739, 802, 829, 881, 942, 960, 998, 1050, 1072, 1093, 1110, 1136, 1179, 1187, 1232, 1267, 1272, 1363, 1421, 1447, 1474, 1501, 1506, 1516, 1666, 2266, 3008, 3069, 3129, 3151, 3161, 3166, 3188, 3207, 3261
Zero-point energy: 385 kJ/mol
Entropy at 298.15 K (vibrations below 60 cm^-1 counted as 60): 396.7 J/(mol K)
Rotational constants (GHz): 2.838, 1.003, 0.927

CC(C)(C)c1cnc(C(F)(F)F)c(O)n1, C9H11F3N2O

Vibrational wavenumbers, cm⁻¹: 33, 46, 62, 137, 150, 209, 211, 234, 242, 277, 310, 314, 326, 338, 376, 393, 435, 449, 479, 515, 526, 564, 601, 612, 617, 698, 719, 775, 825, 840, 919, 952, 959, 967, 994, 1051, 1052, 1080, 1157, 1189, 1210, 1215, 1247, 1247, 1287, 1303, 1338, 1377, 1396, 1401, 1430, 1453, 1485, 1496, 1496, 1508, 1514, 1516, 1536, 1612, 1637, 3032, 3034, 3037, 3108, 3110, 3112, 3116, 3129, 3132, 3227, 3782
Zero-point energy: 521 kJ/mol
Entropy at 298.15 K (vibrations below 60 cm^-1 counted as 60): 491.3 J/(mol K)
Rotational constants (GHz): 1.391, 0.329, 0.297

FCC/N=C\Cl, C3H5ClFN

Vibrational wavenumbers, cm⁻¹: 21, 123, 224, 299, 392, 521, 596, 750, 863, 887, 921, 1067, 1103, 1140, 1268, 1295, 1332, 1390, 1429, 1490, 1511, 1710, 3049, 3068, 3103, 3130, 3201
Zero-point energy: 215 kJ/mol
Entropy at 298.15 K (vibrations below 60 cm^-1 counted as 60): 341.5 J/(mol K)
Rotational constants (GHz): 5.247, 1.613, 1.424

COC(=O)c1oc(C#N)cc1OC, C8H7NO4

Vibrational wavenumbers, cm⁻¹: 50, 74, 94, 108, 133, 136, 155, 197, 228, 240, 310, 341, 351, 410, 476, 508, 525, 650, 650, 673, 731, 780, 824, 834, 988, 1001, 1064, 1132, 1173, 1183, 1186, 1216, 1222, 1244, 1311, 1338, 1452, 1475, 1497, 1506, 1509, 1509, 1516, 1559, 1658, 1780, 2285, 3031, 3068, 3104, 3150, 3174, 3185, 3281
Zero-point energy: 378 kJ/mol
Entropy at 298.15 K (vibrations below 60 cm^-1 counted as 60): 468.4 J/(mol K)
Rotational constants (GHz): 0.968, 0.631, 0.384